Calculated positions (Å), a relaxed molecule. Atoms in the order of the SMILES, hydrogens last

34
C14H18O2
O -2.161 -1.127 4.039
C -2.063 -2.206 3.515
O -2.867 -3.242 3.842
C -1.066 -2.589 2.457
C -0.254 -1.412 1.958
C 0.842 -1.813 0.964
C 1.125 -0.516 0.217
C -0.279 0.030 -0.054
C -0.331 1.521 -0.380
C 0.398 1.864 -1.650
C 1.692 2.383 -1.625
C 2.373 2.659 -2.806
C 1.769 2.416 -4.034
C 0.478 1.898 -4.072
C -0.199 1.626 -2.889
C -1.084 -0.344 1.209
H -3.461 -2.915 4.529
H -0.424 -3.361 2.890
H -1.609 -3.069 1.640
H 0.222 -0.938 2.819
H 1.717 -2.241 1.453
H 0.453 -2.559 0.264
H 1.714 -0.647 -0.690
H 1.668 0.174 0.871
H -0.686 -0.517 -0.910
H -1.376 1.831 -0.463
H 0.101 2.077 0.456
H 2.166 2.578 -0.672
H 3.375 3.065 -2.767
H 2.296 2.632 -4.952
H -0.002 1.712 -5.022
H -1.206 1.230 -2.926
H -2.073 -0.725 0.944
H -1.245 0.527 1.844

SMILES: O=C(O)C[C@H]1CC[C@H](Cc2ccccc2)C1